Bonds broken and formed (computed, isolated molecules, 298.15 K, bond dissociation enthalpies in kJ/mol, ±3 kJ/mol):

C#CNCSc1nc(Sc2cc(C=NO)ncn2)n(C=O)n1 + Cl → C#CNC(Cl)Sc1nc(Sc2cc(C=NO)ncn2)n(C=O)n1 + [H][H]: ΔH 90.7 kJ/mol
  broken: C-H in C#CNCSc1nc(Sc2cc(C=NO)ncn2)n(C=O)n1 375.3, Cl-H in Cl 431.1
  formed: C-Cl in C#CNC(Cl)Sc1nc(Sc2cc(C=NO)ncn2)n(C=O)n1 280.3, H-H in [H][H] 435.4